**Conformers (computed, gas phase, atoms numbered as in the SMILES, hydrogens last, ±0.1 kcal/mol)**

**C[C@@H]1CC[C@H]([S@](C)=O)C1**

| conformer | shape | ΔE (kcal/mol) |
| --- | --- | --- |
| 1 | C4-C5-S6-C7 68° | 0.00 |
| 2 | C4-C5-S6-C7 174° | 0.02 |
| 3 | C4-C5-S6-C7 62° | 0.31 |
| 4 | C4-C5-S6-C7 -57° | 1.74 |

**C[C@@H]1CC[C@@H]([SiH3])C1**

| conformer | shape | ΔE (kcal/mol) |
| --- | --- | --- |
| 1 | differs in other angles | 0.00 |
| 2 | differs in other angles | 1.27 |

**C[C@@H]1CC[C@@H](c2ccc(C#N)cc2)C1**

| conformer | shape | ΔE (kcal/mol) |
| --- | --- | --- |
| 1 | C4-C5-C6-C7 68° | 0.00 |
| 2 | C4-C5-C6-C7 -11° | 0.85 |
| 3 | C4-C5-C6-C7 -43° | 1.11 |

**C[C@@H]1CC[C@H](c2ccc(C#N)cc2)C1**

| conformer | shape | ΔE (kcal/mol) |
| --- | --- | --- |
| 1 | C4-C5-C6-C7 122° | 0.00 |
| 2 | C4-C5-C6-C7 -52° | 0.04 |
| 3 | C4-C5-C6-C7 124° | 0.31 |
| 4 | C4-C5-C6-C7 45° | 0.76 |

**C[C@@H]1CC[C@@H](c2ccco2)C1**

| conformer | shape | ΔE (kcal/mol) |
| --- | --- | --- |
| 1 | C4-C5-C6-C7 -119° | 0.00 |
| 2 | C4-C5-C6-C7 -119° | 0.11 |
| 3 | C4-C5-C6-C7 3° | 0.35 |
| 4 | C4-C5-C6-C7 7° | 0.38 |
| 5 | C4-C5-C6-C7 -120° | 0.51 |

**CC[C@@H]1CC[C@@H](C(C)=O)C1**

| conformer | shape | ΔE (kcal/mol) |
| --- | --- | --- |
| 1 | C1-C2-C3-C4 -179°; C5-C6-C7-C8 -73° | 0.00 |
| 2 | C1-C2-C3-C4 -65°; C5-C6-C7-C8 -73° | 0.03 |
| 3 | C1-C2-C3-C4 -179°; C5-C6-C7-C8 -160° | 0.09 |
| 4 | C1-C2-C3-C4 -66°; C5-C6-C7-C8 -169° | 0.92 |
| 5 | C1-C2-C3-C4 -173°; C5-C6-C7-C8 -169° | 0.95 |